# Conformers (calculated, gas phase, atoms numbered as in the SMILES, hydrogens last, machine-learned potential, ±0.4 kJ/mol)

## CN(O)[C@H]1CCCCO1

conformer: shape | energy above the lowest (kJ/mol)
- 1: C1-N2-O3-H13 70°; C1-N2-C4-C5 175°; N2 on C4 equatorial | 0.00
- 2: C1-N2-O3-H13 -71°; C1-N2-C4-C5 -65°; N2 on C4 equatorial; hydrogen bond O3-H···O9 2.20 Å | 1.40
- 3: C1-N2-O3-H13 118°; C1-N2-C4-C5 -76°; N2 on C4 equatorial | 6.45
- 4: C1-N2-O3-H13 123°; C1-N2-C4-C5 -180°; N2 on C4 equatorial | 6.99
- 5: C1-N2-O3-H13 147°; C1-N2-C4-C5 63°; N2 on C4 equatorial | 9.87

## FC(F)(F)c1cncc(/N=N/c2ccnnc2)c1

- 1: F1-C2-C5-C6 -78°; C8-C9-N10-N11 -179°; N10-N11-C12-C13 1° | 0.00
- 2: F1-C2-C5-C6 -27°; C8-C9-N10-N11 177°; N10-N11-C12-C13 -5° | 0.16
- 3: F1-C2-C5-C6 -41°; C8-C9-N10-N11 178°; N10-N11-C12-C13 176° | 1.02
- 4: F1-C2-C5-C6 57°; C8-C9-N10-N11 -176°; N10-N11-C12-C13 -168° | 1.04
- 5: F1-C2-C5-C6 34°; C8-C9-N10-N11 4°; N10-N11-C12-C13 -174° | 4.05

## CC(C)(C)c1c(O)cccc1C=O

- 1: C1-C2-C5-C6 -63°; C5-C6-O7-H23 -179°; C10-C11-C12-O13 -43° | 0.00
- 2: C1-C2-C5-C6 21°; C5-C6-O7-H23 179°; C10-C11-C12-O13 -31° | 4.05
- 3: C1-C2-C5-C6 -70°; C5-C6-O7-H23 178°; C10-C11-C12-O13 129° | 5.61
- 4: C1-C2-C5-C6 -100°; C5-C6-O7-H23 0°; C10-C11-C12-O13 153° | 7.76